Bonds broken and formed, computed (gas phase, 298.15 K, bond dissociation enthalpies in kJ/mol, from a machine-learned potential, ±2 kJ/mol)

NC(CC=O)CC=O + chloromethane, CCl → methylamine, CN + O=CCC(Cl)CC=O; broken N-C in NC(CC=O)CC=O 363.4, C-Cl in chloromethane, CCl 349.7; formed N-C in methylamine, CN 352.4, C-Cl in O=CCC(Cl)CC=O 346.7; ΔH 713.1 - 699.1 = 14.0 kJ/mol